## Torsional profiles, computed (gas phase, the rest relaxed at each angle, atoms numbered as in the SMILES, hydrogens last, ±0.1 kcal/mol)

### CC(=C=O)C(C)(C)C

C1-C2-C5-C6 angle (degrees): relative energy (kcal/mol)
- 0: 2.7
- 30: 1.1
- 60: 0.0
- 90: 1.1
- 120: 2.7
- 150: 1.1
- 180: 0.0
- 210: 1.1
- 240: 2.7
- 270: 1.1
- 300: 0.0
- 330: 1.1

### O=C1CC(=O)N(C(=O)O)C(=O)N1

C4-N6-C7-O8 angle (degrees): relative energy (kcal/mol)
- 0: 5.5
- 30: 2.8
- 60: 0.5
- 90: 0.0
- 120: 0.7
- 150: 3.0
- 180: 5.5
- 210: 3.0
- 240: 0.7
- 270: 0.0
- 300: 0.5
- 330: 2.8